**Vibrations of CC(C)c1nc(/C=C\C#N)nc(S(C)(=O)=O)n1, C10H12N4O2S (computed, isolated molecules, harmonic)**

Vibrational wavenumbers, cm⁻¹: 15, 20, 27, 77, 98, 116, 123, 142, 163, 212, 225, 226, 255, 260, 279, 286, 297, 319, 340, 351, 395, 487, 495, 516, 544, 559, 627, 689, 720, 758, 788, 804, 866, 867, 892, 942, 947, 968, 977, 983, 1002, 1003, 1010, 1096, 1132, 1177, 1185, 1200, 1232, 1304, 1353, 1353, 1360, 1375, 1388, 1402, 1411, 1436, 1449, 1452, 1462, 1495, 1499, 1510, 1524, 1564, 1591, 1673, 2272, 3042, 3042, 3070, 3082, 3120, 3122, 3129, 3134, 3176, 3195, 3198, 3217
Zero-point energy: 137.4 kcal/mol
Entropy at 298.15 K (vibrations below 60 cm^-1 counted as 60): 556.7 J/(mol K)
Rotational constants (GHz): 0.521, 0.367, 0.236